**Binding of pairs of molecules, calculated (gas phase, best geometry found, against the relaxed molecules far apart, machine-learned potential, ±0.1 kcal/mol)**

{"pair": "S (hydrogen sulfide) with CS(C)(=O)=O (dimethyl sulfone)", "interaction_energy_kcal_per_mol": -4.7}
{"pair": "[C-]#N (cyanide) with CNC(C)=O (N-methylacetamide)", "interaction_energy_kcal_per_mol": -23.3}
{"pair": "CP(C)CCO with c1ccsc1 (thiophene)", "interaction_energy_kcal_per_mol": -4.8}
{"pair": "BrC1=CCC1 with C (methane)", "interaction_energy_kcal_per_mol": -1.6}